Computed conformers (isolated molecules, atoms numbered as in the SMILES, hydrogens last, from a machine-learned potential, ±0.004 eV)

**C#CC/C=C/C=C/c1ccc(N)cc1**

| conformer | shape | relative energy (eV) |
| --- | --- | --- |
| 1 | C2-C3-C4-C5 0°; C4-C5-C6-C7 180°; C6-C7-C8-C9 3°; C10-C11-N12-H24 -27° | 0.000 |
| 2 | C2-C3-C4-C5 -124°; C4-C5-C6-C7 -180°; C6-C7-C8-C9 2°; C10-C11-N12-H24 -157° | 0.022 |
| 3 | C2-C3-C4-C5 1°; C4-C5-C6-C7 -32°; C6-C7-C8-C9 -11°; C10-C11-N12-H24 27° | 0.138 |
| 4 | C2-C3-C4-C5 -122°; C4-C5-C6-C7 -32°; C6-C7-C8-C9 168°; C10-C11-N12-H24 -27° | 0.158 |
| 5 | C2-C3-C4-C5 -127°; C4-C5-C6-C7 28°; C6-C7-C8-C9 -174°; C10-C11-N12-H24 -156° | 0.160 |

**C#CC/C=C\C=C/c1ccc(N)cc1**

| conformer | shape | relative energy (eV) |
| --- | --- | --- |
| 1 | C2-C3-C4-C5 -120°; C4-C5-C6-C7 -170°; C6-C7-C8-C9 -146°; C10-C11-N12-H24 157° | 0.000 |
| 2 | C2-C3-C4-C5 -123°; C4-C5-C6-C7 168°; C6-C7-C8-C9 147°; C10-C11-N12-H24 156° | 0.003 |
| 3 | C2-C3-C4-C5 129°; C4-C5-C6-C7 -171°; C6-C7-C8-C9 -147°; C10-C11-N12-H24 157° | 0.004 |
| 4 | C2-C3-C4-C5 124°; C4-C5-C6-C7 -168°; C6-C7-C8-C9 -146°; C10-C11-N12-H24 28° | 0.004 |

**C#CC/C=C\C=C\c1ccc(N)cc1**

| conformer | shape | relative energy (eV) |
| --- | --- | --- |
| 1 | C2-C3-C4-C5 -121°; C4-C5-C6-C7 -179°; C6-C7-C8-C9 -180°; C10-C11-N12-H24 -27° | 0.000 |
| 2 | C2-C3-C4-C5 128°; C4-C5-C6-C7 179°; C6-C7-C8-C9 -4°; C10-C11-N12-H24 26° | 0.000 |